## Calculated vibrations of C=Cc1cccc([Si@@](C)(CBr)C/C=N/O)c1NN, C12H18BrN3OSi (gas phase, harmonic)

Frequencies (harmonic, cm-1): 28, 40, 45, 62, 77, 90, 97, 106, 133, 143, 160, 171, 173, 210, 215, 220, 242, 252, 276, 311, 320, 338, 377, 394, 400, 409, 484, 514, 549, 563, 576, 581, 643, 663, 680, 705, 720, 732, 772, 782, 790, 815, 818, 833, 880, 909, 938, 940, 945, 961, 982, 998, 1021, 1047, 1062, 1080, 1106, 1156, 1159, 1172, 1188, 1201, 1206, 1248, 1281, 1283, 1287, 1294, 1323, 1338, 1420, 1433, 1437, 1453, 1463, 1470, 1479, 1482, 1504, 1612, 1625, 1675, 1684, 1694, 3026, 3033, 3072, 3102, 3103, 3126, 3128, 3136, 3150, 3157, 3178, 3187, 3201, 3244, 3434, 3515, 3547, 3842
Zero-point energy: 180.3 kcal/mol
Entropy at 298.15 K (vibrations below 60 cm^-1 counted as 60): 628.6 J/(mol K)
Rotational constants (GHz): 0.423, 0.201, 0.171